Computed electron affinities of radicals (gas phase, 298.15 K, ±2 kJ/mol)

radical: anion | electron affinity (kJ/mol)
[O]Cc1ccc(O)cn1: [O-]Cc1ccc(O)cn1 | 208.0
[O]Cc1ccc(O)nc1: [O-]Cc1ccc(O)nc1 | 225.5
[O]c1ccc(CO)nc1: [O-]c1ccc(CO)nc1 | 262.2
[O]c1ccc(CO)cn1: [O-]c1ccc(CO)cn1 | 279.3